**Electron affinities of radicals, computed (isolated molecules, 298.15 K, from a machine-learned potential, ±0.4 kcal/mol)**

| radical | anion | electron affinity (kcal/mol) |
| --- | --- | --- |
| CSC1=NN=C[N]1 | CSc1nnc[n-]1 | 71.5 |
| CSC1=NN=C(F)[N]1 | CSc1nnc(F)[n-]1 | 75.5 |